Computed proton affinities (isolated molecules, 298.15 K, ±0.5 kcal/mol)

O=[N+]([O-])C1CCCC(F)N1:

ion formed,atom,proton affinity (kcal/mol)
O=[N+]([O-])C1CCCC(F)[NH2+]1,N,200.8

CSCNC(=O)c1cccc(N)c1:

ion formed,atom,proton affinity (kcal/mol)
CSCNC(=[OH+])c1cccc(N)c1,O,218.9
CSCNC(=O)c1cccc([NH3+])c1,N,208.4
C[SH+]CNC(=O)c1cccc(N)c1,S,203.8

CN(C)c1cc(F)oc1Cc1ccccc1:

ion formed,atom,proton affinity (kcal/mol)
C[NH+](C)c1cc(F)oc1Cc1ccccc1,N,231.1

C=C(C)C(N)(C#N)Cc1ccc(F)cc1:

ion formed,atom,proton affinity (kcal/mol)
C=C(C)C([NH3+])(C#N)Cc1ccc(F)cc1,N,209.7
C=C(C)C(N)(C#[NH+])Cc1ccc(F)cc1,N,194.5

C[Si](C)(C)CC=O:

ion formed,atom,proton affinity (kcal/mol)
C[Si](C)(C)CC=[OH+],O,203.4

CSCC(O)CCN:

ion formed,atom,proton affinity (kcal/mol)
CSCC(O)CC[NH3+],N,230.6
C[SH+]CC(O)CCN,S,214.3